**Conformers, computed (gas phase, atoms numbered as in the SMILES, hydrogens last, machine-learned potential, ±0.4 kJ/mol)**

C/C=C/CN(C)C

conformer: shape | energy above the lowest (kJ/mol)
- 1: C2-C3-C4-N5 -124°; C3-C4-N5-C6 68° | 0.0
- 2: C2-C3-C4-N5 -15°; C3-C4-N5-C6 -75° | 4.7
- 3: C2-C3-C4-N5 -117°; C3-C4-N5-C6 -64° | 6.3
- 4: C2-C3-C4-N5 -114°; C3-C4-N5-C6 174° | 7.4
- 5: C2-C3-C4-N5 0°; C3-C4-N5-C6 68° | 18.9

C/C=C\CN(C)C

- 1: C2-C3-C4-N5 -123°; C3-C4-N5-C6 -169° | 0.0
- 2: C2-C3-C4-N5 72°; C3-C4-N5-C6 -176° | 3.9
- 3: C2-C3-C4-N5 -103°; C3-C4-N5-C6 66° | 5.3

CP(C)C/C(O)=C/Br

- 1: C1-P2-C4-C5 -60°; P2-C4-C5-O6 -84°; C4-C5-O6-H17 179° | 0.0
- 2: C1-P2-C4-C5 -177°; P2-C4-C5-O6 -66°; C4-C5-O6-H17 179° | 2.1
- 3: C1-P2-C4-C5 -74°; P2-C4-C5-O6 -71°; C4-C5-O6-H17 178° | 2.2
- 4: C1-P2-C4-C5 -178°; P2-C4-C5-O6 -56°; C4-C5-O6-H17 17° | 12.4
- 5: C1-P2-C4-C5 -47°; P2-C4-C5-O6 81°; C4-C5-O6-H17 1° | 19.8

CP(C)C/C(O)=C\Br

- 1: C1-P2-C4-C5 -78°; P2-C4-C5-O6 -60°; C4-C5-O6-H17 26° | 0.0
- 2: C1-P2-C4-C5 53°; P2-C4-C5-O6 -82°; C4-C5-O6-H17 -179° | 1.9
- 3: C1-P2-C4-C5 -79°; P2-C4-C5-O6 -75°; C4-C5-O6-H17 177° | 4.1
- 4: C1-P2-C4-C5 80°; P2-C4-C5-O6 -85°; C4-C5-O6-H17 178° | 5.3
- 5: C1-P2-C4-C5 49°; P2-C4-C5-O6 -81°; C4-C5-O6-H17 3° | 6.7

COC(=O)c1cc(O)on1

- 1: C1-O2-C3-O4 0°; O2-C3-C5-C6 -180°; C6-C7-O8-H15 -179° | 0.0
- 2: C1-O2-C3-O4 0°; O2-C3-C5-C6 0°; C6-C7-O8-H15 -178° | 4.5
- 3: C1-O2-C3-O4 0°; O2-C3-C5-C6 179°; C6-C7-O8-H15 0° | 4.9
- 4: C1-O2-C3-O4 -1°; O2-C3-C5-C6 1°; C6-C7-O8-H15 2° | 10.4
- 5: C1-O2-C3-O4 -178°; O2-C3-C5-C6 -173°; C6-C7-O8-H15 -180° | 30.4

C#CC[SiH2]OCSC

- 1: C2-C3-Si4-O5 -57°; C3-Si4-O5-C6 -89°; Si4-O5-C6-S7 60°; O5-C6-S7-C8 65° | 0.0
- 2: C2-C3-Si4-O5 173°; C3-Si4-O5-C6 91°; Si4-O5-C6-S7 -61°; O5-C6-S7-C8 -65° | 1.0
- 3: C2-C3-Si4-O5 62°; C3-Si4-O5-C6 -91°; Si4-O5-C6-S7 -85°; O5-C6-S7-C8 -66° | 5.5
- 4: C2-C3-Si4-O5 61°; C3-Si4-O5-C6 -78°; Si4-O5-C6-S7 -135°; O5-C6-S7-C8 68° | 8.3